## Computed geometry (isolated molecules, Å, at the energy minimum)

26
C11H9ClN4O
C 0.171 -0.866 0.476
N 1.657 3.378 -1.369
C 1.055 1.281 -0.379
H -4.479 -1.432 0.559
Cl -0.801 2.649 -1.796
H -0.833 0.544 -0.601
C -0.970 -3.029 0.785
H 3.579 4.853 -1.773
H 2.672 0.345 0.682
H -4.249 -3.872 0.889
H 4.741 3.968 -0.870
O 1.225 -1.280 0.926
C -2.102 -3.825 0.890
N 0.049 0.336 -0.163
C 0.786 2.429 -1.126
N 3.780 4.202 -1.037
C -2.366 -1.084 0.497
N 3.271 2.148 -0.125
H 0.022 -3.449 0.863
H -2.490 -0.016 0.382
C -1.095 -1.656 0.576
H -1.999 -4.890 1.044
C 2.877 3.199 -0.845
C -3.368 -3.253 0.801
C 2.365 1.201 0.104
C -3.498 -1.882 0.611

Structure: Nc1ncc(NC(=O)c2ccccc2)c(Cl)n1

14
C4H3F3N2OS
O -1.656 -0.664 0.913
S -0.344 -0.003 -1.382
F -2.546 1.339 0.506
N 2.205 0.246 -2.272
C -0.446 -0.428 0.301
C 1.387 -0.084 -1.217
H 1.872 -0.011 -3.185
F -1.544 1.016 2.374
F -3.406 0.015 1.970
H 3.163 -0.020 -2.105
H 0.974 -0.861 1.860
C 0.784 -0.585 0.836
N 1.831 -0.388 -0.036
C -2.275 0.426 1.436

Structure: Nc1ncc(OC(F)(F)F)s1